Electron affinities of radicals (calculated, gas phase, 298.15 K, ±0.7 kcal/mol)

| radical | anion | electron affinity (kcal/mol) |
| --- | --- | --- |
| O=C([N]C(Cl)Cc1ccccc1)c1ccccc1 | O=C([N-]C(Cl)Cc1ccccc1)c1ccccc1 | 79.7 |